## Electron affinities of radicals (calculated, gas phase, 298.15 K, machine-learned potential, ±0.03 eV)

| radical | anion | electron affinity (eV) |
| --- | --- | --- |
| O=C([CH]C(NO)S(=O)(=O)c1nnno1)c1ccccn1 | O=C([CH-]C(NO)S(=O)(=O)c1nnno1)c1ccccn1 | 3.342 |
| O=C(C[C](NO)S(=O)(=O)c1nnno1)c1ccccn1 | O=C(C[C-](NO)S(=O)(=O)c1nnno1)c1ccccn1 | 2.902 |
| O=C([CH]C(O)(O)C1CC1)C1CCCC2CCCNC21 | O=C([CH-]C(O)(O)C1CC1)C1CCCC2CCCNC21 | 2.606 |
| [O]C(O)(CC(=O)C1CCCC2CCCNC21)C1CC1 | O=C(CC([O-])(O)C1CC1)C1CCCC2CCCNC21 | 3.252 |
| O=C(CC(O)(O)C1CC1)[C]1CCCC2CCCNC12 | O=C(CC(O)(O)C1CC1)[C-]1CCCC2CCCNC12 | 2.498 |
| O=C([CH]C(O)c1ncn[nH]1)c1ccccc1 | O=C([CH-]C(O)c1ncn[nH]1)c1ccccc1 | 3.055 |
| [O]C(CC(=O)c1ccccc1)c1ncn[nH]1 | O=C(CC([O-])c1ncn[nH]1)c1ccccc1 | 3.036 |
| O=C(CC(O)C1=NC=N[N]1)c1ccccc1 | O=C(CC(O)c1ncn[n-]1)c1ccccc1 | 3.804 |